Computed electron affinities of radicals (isolated molecules, 298.15 K, ±0.5 kcal/mol)

| radical | anion | electron affinity (kcal/mol) |
| --- | --- | --- |
| CN(C)c1cccc(C(=O)O[CH]C#N)c1 | CN(C)c1cccc(C(=O)O[CH-]C#N)c1 | 41.1 |
| [CH2]C(=O)OC1CCC(=O)O1 | [CH2-]C(=O)OC1CCC(=O)O1 | 52.7 |
| CC(=O)OC1C[CH]C(=O)O1 | CC(=O)OC1C[CH-]C(=O)O1 | 47.9 |
| C=CCOC(=O)[CH]c1ccc(F)cc1 | C=CCOC(=O)[CH-]c1ccc(F)cc1 | 48.9 |
| [C]#CCC(C)(C)SC | [C-]#CCC(C)(C)SC | 71.5 |